Isomers (calculated, isolated molecules, 298.15 K, from a machine-learned potential, ±0.011 eV):

C10H12O2

isomer	ΔH relative to the lowest isomer listed (eV)
OC/C=C\c1cccc(CO)c1	0.094
OC/C=C/c1cccc(CO)c1	0.000

C13H19NOSi

isomer	ΔH relative to the lowest isomer listed (eV)
C[Si](C)(C)[C@H]1NC(=O)[C@H]1Cc1ccccc1	0.116
C[Si](C)(C)[C@H]1NC(=O)[C@@H]1Cc1ccccc1	0.000

C17H18N2S

isomer	ΔH relative to the lowest isomer listed (eV)
C(#C[C@H]1C[C@H]2CCC[C@H]2CS1)c1cc2cccnc2[nH]1	0.072
C(#C[C@H]1C[C@@H]2CCC[C@@H]2CS1)c1cc2cccnc2[nH]1	0.046
C(#C[C@H]1C[C@H]2CCC[C@@H]2CS1)c1cc2cccnc2[nH]1	0.028
C(#C[C@H]1C[C@@H]2CCC[C@H]2CS1)c1cc2cccnc2[nH]1	0.000